Reaction enthalpies from bond strengths, calculated (isolated molecules, 298.15 K, bond dissociation enthalpies in kJ/mol, ±1.8 kJ/mol)

NCCC(=O)Br + Cl → NCCl + CC(=O)Br
Broken: C-C in NCCC(=O)Br 332.7, Cl-H in Cl 431.1
Formed: C-Cl in NCCl 342.8, C-H in CC(=O)Br 409.6
ΔH = 763.8 - 752.4 = 11.4 kJ/mol